**Reaction energies (calculated, gas phase, 298.15 K, machine-learned potential, ±3 kJ/mol)**

reaction: type; reaction enthalpy (kJ/mol); Gibbs energy of reaction (kJ/mol)
c1[nH]cc2c1CCN2 + chlorine (ClCl) = Clc1[nH]cc2c1CCN2 + hydrogen chloride (Cl): chlorination of the aromatic ring; -116.4; -115.4
c1[nH]cc2c1COCN2 + chlorine (ClCl) = ClC1OCNc2c[nH]cc21 + hydrogen chloride (Cl): chlorination of a saturated carbon; -146.0; -143.5
c1[nH]nc2c1C1CCCCCC1N2 + nitric acid (O[N+](=O)[O-]) = O=[N+]([O-])c1[nH]nc2c1C1CCCCCC1N2 + water (O): nitration of the aromatic ring with nitric acid; -121.4; -115.4
c1[nH]nc2c1CCC2 + chlorine (ClCl) = ClC1CCc2n[nH]cc21 + hydrogen chloride (Cl): chlorination of a saturated carbon; -129.2; -127.1
c1[nH]nc2c1CCNC2 + nitric acid (O[N+](=O)[O-]) = O=[N+]([O-])c1[nH]nc2c1CCNC2 + water (O): nitration of the aromatic ring with nitric acid; -120.1; -113.9
c1[nH]nc2c1CCS2 + chlorine (ClCl) = ClC1Cc2c[nH]nc2S1 + hydrogen chloride (Cl): chlorination of a saturated carbon; -120.3; -118.1
c1[nH]nc2c1CSC1CCCCC21 + nitric acid (O[N+](=O)[O-]) = O=[N+]([O-])c1[nH]nc2c1CSC1CCCCC21 + water (O): nitration of the aromatic ring with nitric acid; -118.6; -112.6
c1[nH]nc2c1OCNC2 + chlorine (ClCl) = ClC1NCOc2c[nH]nc21 + hydrogen chloride (Cl): chlorination of a saturated carbon; -128.9; -126.3
c1[nH]nnc1COC1CCCOC1 + nitric acid (O[N+](=O)[O-]) = O=[N+]([O-])c1[nH]nnc1COC1CCCOC1 + water (O): nitration of the aromatic ring with nitric acid; -98.9; -86.8
c1c2c(cc3c1CCCC3)CCCCC2 + chlorine (ClCl) = ClC1CCCCc2cc3c(cc21)CCCC3 + hydrogen chloride (Cl): chlorination of a saturated carbon; -121.0; -118.2